## Bond strengths (calculated, isolated molecules, 298.15 K, from a machine-learned potential, ±1.8 kJ/mol)

### CC(C)(O)CCl

| bond | radicals formed | bond dissociation enthalpy (kJ/mol) |
| --- | --- | --- |
| O-H | CC(C)([O])CCl + [H] | 452 |
| C-H | [CH2]C(C)(O)CCl + [H] | 431 |
| C-H | CC(C)(O)[CH]Cl + [H] | 417 |
| C-O | C[C](C)CCl + [OH] | 397 |
| C-Cl | [CH2]C(C)(C)O + [Cl] | 363 |
| C-C | C[C](C)O + [CH2]Cl | 360 |
| C-C | [CH3] + C[C](O)CCl | 357 |

### CC(C)(O)CN

| bond | radicals formed | bond dissociation enthalpy (kJ/mol) |
| --- | --- | --- |
| O-H | CC(C)([O])CN + [H] | 451 |
| C-H | [CH2]C(C)(O)CN + [H] | 431 |
| N-H | CC(C)(O)C[NH] + [H] | 418 |
| C-O | C[C](C)CN + [OH] | 414 |
| C-H | CC(C)(O)[CH]N + [H] | 391 |
| C-N | [CH2]C(C)(C)O + [NH2] | 372 |
| C-C | [CH3] + C[C](O)CN | 355 |
| C-C | C[C](C)O + [CH2]N | 339 |

### CC(C)(O)C[N+](=O)[O-]

| bond | radicals formed | bond dissociation enthalpy (kJ/mol) |
| --- | --- | --- |
| O-H | CC(C)([O])C[N+](=O)[O-] + [H] | 457 |
| C-H | [CH2]C(C)(O)C[N+](=O)[O-] + [H] | 432 |
| C-H | CC(C)(O)[CH][N+](=O)[O-] + [H] | 414 |
| C-O | C[C](C)C[N+](=O)[O-] + [OH] | 401 |
| C-C | C[C](C)O + [CH2][N+](=O)[O-] | 368 |
| C-C | [CH3] + C[C](O)C[N+](=O)[O-] | 359 |
| C-N | [CH2]C(C)(C)O + O=[N+][O-] | 267 |

### CC(C)(S)CC(=O)O

| bond | radicals formed | bond dissociation enthalpy (kJ/mol) |
| --- | --- | --- |
| O-H | CC(C)(S)CC([O])=O + [H] | 462 |
| C-O | CC(C)(S)C[C]=O + [OH] | 458 |
| C-H | [CH2]C(C)(S)CC(=O)O + [H] | 422 |
| C-H | CC(C)(S)[CH]C(=O)O + [H] | 392 |
| C-C | [CH2]C(C)(C)S + O=[C]O | 383 |
| S-H | CC(C)([S])CC(=O)O + [H] | 369 |
| C-C | [CH3] + C[C](S)CC(=O)O | 353 |
| C-C | C[C](C)S + [CH2]C(=O)O | 332 |
| C-S | C[C](C)CC(=O)O + [SH] | 304 |

### CC(C)(S)CCN

| bond | radicals formed | bond dissociation enthalpy (kJ/mol) |
| --- | --- | --- |
| C-H | [CH2]C(C)(S)CCN + [H] | 422 |
| N-H | CC(C)(S)CC[NH] + [H] | 415 |
| C-H | CC(C)(S)[CH]CN + [H] | 406 |
| C-H | CC(C)(S)C[CH]N + [H] | 377 |
| S-H | CC(C)([S])CCN + [H] | 358 |
| C-N | [CH2]CC(C)(C)S + [NH2] | 354 |
| C-C | C[C](C)S + [CH2]CN | 344 |
| C-C | [CH3] + C[C](S)CCN | 343 |
| C-C | [CH2]C(C)(C)S + [CH2]N | 335 |
| C-S | C[C](C)CCN + [SH] | 303 |

### CC(C)(S)CCO

| bond | radicals formed | bond dissociation enthalpy (kJ/mol) |
| --- | --- | --- |
| O-H | CC(C)(S)CC[O] + [H] | 441 |
| C-H | [CH2]C(C)(S)CCO + [H] | 426 |
| C-H | CC(C)(S)[CH]CO + [H] | 413 |
| C-O | [CH2]CC(C)(C)S + [OH] | 394 |
| C-H | CC(C)(S)C[CH]O + [H] | 391 |
| S-H | CC(C)([S])CCO + [H] | 369 |
| C-C | [CH2]C(C)(C)S + [CH2]O | 358 |
| C-C | C[C](C)S + [CH2]CO | 348 |
| C-C | [CH3] + C[C](S)CCO | 345 |
| C-S | C[C](C)CCO + [SH] | 308 |